## Calculated bond dissociation enthalpies of CC1(Oc2ccccc2)OCCO1 (gas phase, 298.15 K, from a machine-learned potential, ±2 kJ/mol)

| bond | radicals formed | bond dissociation enthalpy (kJ/mol) |
| --- | --- | --- |
| C-H | CC1(Oc2[c]cccc2)OCCO1 + [H] | 475.7 |
| C-H | CC1(Oc2cc[c]cc2)OCCO1 + [H] | 473.4 |
| C-H | CC1(Oc2c[c]ccc2)OCCO1 + [H] | 470.6 |
| C-H | [CH2]C1(Oc2ccccc2)OCCO1 + [H] | 438.5 |
| C-O | CC1([O])OCCO1 + [c]1ccccc1 | 435.2 |
| C-H | CC1(Oc2ccccc2)O[CH]CO1 + [H] | 400.3 |
| C-C | [CH3] + c1ccc(O[C]2OCCO2)cc1 | 390.0 |
| C-O | C[C]1OCCO1 + [O]c1ccccc1 | 302.6 |